## Geometry, computed (gas phase, Å, at the energy minimum)

21
C9H10O2
H -0.443 2.469 -0.973
C -0.945 -3.339 1.045
C -0.779 -4.483 1.388
O -1.691 -1.144 1.268
H 1.737 3.694 -0.824
H 2.520 2.173 -0.157
C -1.127 -1.969 0.584
H -0.640 -5.485 1.713
H -0.401 -0.010 -2.158
C 0.330 2.045 -0.349
H 0.409 -2.078 -0.869
H 0.956 2.168 1.757
O 1.239 -0.010 0.374
H -1.608 0.233 -0.909
C -0.601 -1.675 -0.800
C 0.703 2.792 0.914
C 0.398 0.566 -0.286
C -0.623 -0.194 -1.104
C 1.641 2.794 -0.237
H -1.218 -2.237 -1.506
H 0.145 3.690 1.129
SMILES: C#CC(=O)CCC(=O)C1CC1

20
C8H8O4
C 3.580 -2.313 -1.602
H 1.000 0.223 -1.927
C 1.786 -0.857 -0.287
O -3.583 -0.504 0.406
C -0.886 0.469 0.034
C 2.766 -1.668 -0.988
H 0.823 1.405 0.902
H -2.863 -0.668 -0.234
C 0.422 1.212 -0.091
O 1.296 -1.215 0.762
H -1.151 -0.007 2.045
C 1.416 0.451 -0.945
H -1.517 1.664 1.703
C -3.131 0.323 1.348
O -3.842 0.769 2.205
O -1.288 -0.241 -0.869
C -1.644 0.652 1.322
H 4.293 -2.900 -2.126
H 0.194 2.180 -0.545
H 2.328 1.025 -1.113
SMILES: C#CC(=O)CCC(=O)CC(=O)O

24
C12H9FO2
C -0.315 -0.109 -0.435
H -0.112 1.994 -0.696
C -5.156 0.966 1.801
C 3.478 -0.324 -0.498
C 1.078 -0.616 -0.589
O -1.798 0.277 2.280
C -0.520 1.311 0.053
C 3.618 -1.636 -0.909
H 0.385 -2.542 -1.194
H -2.148 2.669 0.480
F 4.852 -2.134 -1.062
C -1.985 1.604 0.294
C 2.533 -2.459 -1.166
C -3.957 0.904 1.679
H -2.593 1.334 -0.569
O -1.267 -0.812 -0.711
H 2.074 1.206 -0.014
C -2.513 0.857 1.495
C 1.260 -1.937 -1.005
H 0.052 1.456 0.969
H -6.210 1.006 1.928
H 4.355 0.277 -0.311
C 2.194 0.183 -0.338
H 2.697 -3.478 -1.482
SMILES: C#CC(=O)CCC(=O)c1ccc(F)cc1